# Electron affinities of radicals (computed, gas phase, 298.15 K, from a machine-learned potential, ±0.02 eV)

| radical | anion | electron affinity (eV) |
| --- | --- | --- |
| COC(=O)c1cccc(C[NH])c1 | COC(=O)c1cccc(C[NH-])c1 | 1.182 |
| COC(=O)c1cccc([NH])c1 | COC(=O)c1cccc([NH-])c1 | 1.905 |
| [CH2]C(=O)Nc1cccc(C(=O)OC)c1 | [CH2-]C(=O)Nc1cccc(C(=O)OC)c1 | 2.085 |
| COC(=O)c1cccc([CH]C#N)c1 | COC(=O)c1cccc([CH-]C#N)c1 | 2.198 |
| COC(=O)c1cccc(C[O])c1 | COC(=O)c1cccc(C[O-])c1 | 2.323 |
| COC(=O)c1cccc([N]C(C)=O)c1 | COC(=O)c1cccc([N-]C(C)=O)c1 | 2.896 |